# Conformers, calculated (isolated molecules, atoms numbered as in the SMILES, hydrogens last, ±0.4 kJ/mol)

## COC(CBr)(OC)S(C)(=O)=O

conformer,shape,energy above the lowest (kJ/mol)
1,C1-O2-C3-C4 163°; O2-C3-C4-Br5 -69°; O2-C3-O6-C7 174°; O2-C3-S8-C9 -36°,0.00
2,C1-O2-C3-C4 112°; O2-C3-C4-Br5 -65°; O2-C3-O6-C7 162°; O2-C3-S8-C9 56°,1.72
3,C1-O2-C3-C4 -81°; O2-C3-C4-Br5 72°; O2-C3-O6-C7 -168°; O2-C3-S8-C9 -54°,3.15
4,C1-O2-C3-C4 -55°; O2-C3-C4-Br5 -166°; O2-C3-O6-C7 61°; O2-C3-S8-C9 146°,9.38
5,C1-O2-C3-C4 61°; O2-C3-C4-Br5 176°; O2-C3-O6-C7 -56°; O2-C3-S8-C9 28°,11.49

## COC(CBr)(OC)[N+](=O)[O-]

conformer,shape,energy above the lowest (kJ/mol)
1,C1-O2-C3-C4 -170°; O2-C3-C4-Br5 73°; O2-C3-O6-C7 -176°; O2-C3-N8-O9 89°,0.00
2,C1-O2-C3-C4 -174°; O2-C3-C4-Br5 -179°; O2-C3-O6-C7 67°; O2-C3-N8-O9 -63°,3.54
3,C1-O2-C3-C4 178°; O2-C3-C4-Br5 159°; O2-C3-O6-C7 169°; O2-C3-N8-O9 118°,7.33
4,C1-O2-C3-C4 -169°; O2-C3-C4-Br5 -61°; O2-C3-O6-C7 -68°; O2-C3-N8-O9 -3°,9.76
5,C1-O2-C3-C4 61°; O2-C3-C4-Br5 -85°; O2-C3-O6-C7 -40°; O2-C3-N8-O9 127°,13.38

## COC(CBr)(OC)c1ccccc1

conformer,shape,energy above the lowest (kJ/mol)
1,C1-O2-C3-C4 52°; O2-C3-C4-Br5 55°; O2-C3-O6-C7 -58°; O2-C3-C8-C9 167°,0.00
2,C1-O2-C3-C4 -59°; O2-C3-C4-Br5 -177°; O2-C3-O6-C7 54°; O2-C3-C8-C9 32°,10.08
3,C1-O2-C3-C4 179°; O2-C3-C4-Br5 44°; O2-C3-O6-C7 -58°; O2-C3-C8-C9 39°,12.10
4,C1-O2-C3-C4 -46°; O2-C3-C4-Br5 -55°; O2-C3-O6-C7 -57°; O2-C3-C8-C9 7°,20.69

## COC(CC#N)(CCC(=O)O)OC

conformer,shape,energy above the lowest (kJ/mol)
1,C1-O2-C3-C4 -58°; O2-C3-C4-C5 -167°; O2-C3-C7-C8 67°; C3-C7-C8-C9 -171°; C7-C8-C9-O10 5°,0.00
2,C1-O2-C3-C4 -180°; O2-C3-C4-C5 51°; O2-C3-C7-C8 -56°; C3-C7-C8-C9 -92°; C7-C8-C9-O10 -2°,0.99
3,C1-O2-C3-C4 173°; O2-C3-C4-C5 -179°; O2-C3-C7-C8 145°; C3-C7-C8-C9 -76°; C7-C8-C9-O10 -30°,2.79
4,C1-O2-C3-C4 60°; O2-C3-C4-C5 178°; O2-C3-C7-C8 171°; C3-C7-C8-C9 -146°; C7-C8-C9-O10 25°,5.22
5,C1-O2-C3-C4 -54°; O2-C3-C4-C5 -50°; O2-C3-C7-C8 -28°; C3-C7-C8-C9 70°; C7-C8-C9-O10 -142°,7.47

## COC(CC#N)(Cc1ccc(C#N)cc1)OC

conformer,shape,energy above the lowest (kJ/mol)
1,C1-O2-C3-C4 58°; O2-C3-C4-C5 172°; O2-C3-C7-C8 -71°; C3-C7-C8-C9 74°; O2-C3-O16-C17 -64°,0.00
2,C1-O2-C3-C4 54°; O2-C3-C4-C5 58°; O2-C3-C7-C8 -173°; C3-C7-C8-C9 105°; O2-C3-O16-C17 -52°,0.44
3,C1-O2-C3-C4 -179°; O2-C3-C4-C5 -43°; O2-C3-C7-C8 -166°; C3-C7-C8-C9 108°; O2-C3-O16-C17 61°,8.79
4,C1-O2-C3-C4 -177°; O2-C3-C4-C5 46°; O2-C3-C7-C8 65°; C3-C7-C8-C9 -60°; O2-C3-O16-C17 -58°,12.08

## COC(CC#N)(OC)B(O)O

conformer,shape,energy above the lowest (kJ/mol)
1,C1-O2-C3-C4 55°; O2-C3-C4-C5 52°; O2-C3-O7-C8 -67°; O2-C3-B9-O10 2°; C3-B9-O10-H20 -2°; hydrogen bond O10-H···O2 2.12 Å,0.00
2,C1-O2-C3-C4 -172°; O2-C3-C4-C5 -46°; O2-C3-O7-C8 57°; O2-C3-B9-O10 117°; C3-B9-O10-H20 1°; hydrogen bond O10-H···O7 2.09 Å,6.62
3,C1-O2-C3-C4 -180°; O2-C3-C4-C5 -45°; O2-C3-O7-C8 59°; O2-C3-B9-O10 139°; C3-B9-O10-H20 -5°; hydrogen bond O10-H···O7 2.17 Å,13.96